**Calculated bond dissociation enthalpies (isolated molecules, 298.15 K, machine-learned potential, ±0.5 kcal/mol)**

C1COC(C2CO2)=N1

bond	radicals formed	bond dissociation enthalpy (kcal/mol)
C-C	[C]1=NCCO1 + [CH]1CO1	112.2
C-H	[CH]1OC1C1=NCCO1 + [H] (hydrogen atom)	104.1
C-H	C1COC([C]2CO2)=N1 + [H] (hydrogen atom)	101.3
C-H	[CH]1CN=C(C2CO2)O1 + [H] (hydrogen atom)	95.6
C-H	[CH]1COC(C2CO2)=N1 + [H] (hydrogen atom)	86.7

NCC1CCCC1C(=O)O

bond	radicals formed	bond dissociation enthalpy (kcal/mol)
C-O	NCC1CCCC1[C]=O + [OH] (hydroxyl radical)	111.6
O-H	NCC1CCCC1C([O])=O + [H] (hydrogen atom)	111.2
N-H	[NH]CC1CCCC1C(=O)O + [H] (hydrogen atom)	100.4
C-H	NCC1C[CH]CC1C(=O)O + [H] (hydrogen atom)	100.1
C-H	NCC1CC[CH]C1C(=O)O + [H] (hydrogen atom)	98.5
C-H	NCC1[CH]CCC1C(=O)O + [H] (hydrogen atom)	97.8
C-H	NC[C]1CCCC1C(=O)O + [H] (hydrogen atom)	96.0
C-H	N[CH]C1CCCC1C(=O)O + [H] (hydrogen atom)	93.9
C-C	NCC1[CH]CCC1 + O=[C]O	93.3
C-H	NCC1CCC[C]1C(=O)O + [H] (hydrogen atom)	91.3
C-N	[NH2] (amino radical) + [CH2]C1CCCC1C(=O)O	89.1
C-C	[CH2]N + O=C(O)C1[CH]CCC1	83.0

CC(=O)c1ccc2nc(-c3ccccc3)[nH]c2c1

bond	radicals formed	bond dissociation enthalpy (kcal/mol)
C-C	CC(=O)c1ccc2n[c][nH]c2c1 + [c]1ccccc1 (phenyl radical)	124.7
C-H	CC(=O)c1c[c]c2nc(-c3ccccc3)[nH]c2c1 + [H] (hydrogen atom)	114.7
C-H	CC(=O)c1[c]c2[nH]c(-c3ccccc3)nc2cc1 + [H] (hydrogen atom)	113.1
C-H	CC(=O)c1ccc2nc(-c3cc[c]cc3)[nH]c2c1 + [H] (hydrogen atom)	113.1
C-H	CC(=O)c1ccc2nc(-c3c[c]ccc3)[nH]c2c1 + [H] (hydrogen atom)	113.0
C-H	CC(=O)c1[c]cc2nc(-c3ccccc3)[nH]c2c1 + [H] (hydrogen atom)	112.1
C-H	CC(=O)c1ccc2nc(-c3[c]cccc3)[nH]c2c1 + [H] (hydrogen atom)	111.4
C-C	C[C]=O (acetyl radical) + [c]1ccc2nc(-c3ccccc3)[nH]c2c1	99.5
C-H	[CH2]C(=O)c1ccc2nc(-c3ccccc3)[nH]c2c1 + [H] (hydrogen atom)	96.7
N-H	CC(=O)c1ccc2c(c1)[N]C(c1ccccc1)=N2 + [H] (hydrogen atom)	96.3
C-C	[CH3] (methyl radical) + O=[C]c1ccc2nc(-c3ccccc3)[nH]c2c1	84.8

CS(=O)(=O)c1nnn[nH]1

bond	radicals formed	bond dissociation enthalpy (kcal/mol)
N-H	CS(=O)(=O)C1=NN=N[N]1 + [H] (hydrogen atom)	115.4
C-H	[CH2]S(=O)(=O)c1nnn[nH]1 + [H] (hydrogen atom)	105.3
C-S	C[S](=O)=O + [c]1nnn[nH]1	84.0
C-S	[CH3] (methyl radical) + O=[S](=O)c1nnn[nH]1	76.4

CC(=O)c1nc(C#N)c[nH]1

bond	radicals formed	bond dissociation enthalpy (kcal/mol)
C-C	CC(=O)c1n[c]c[nH]1 + [C]#N	137.1
C-H	CC(=O)c1nc(C#N)[c][nH]1 + [H] (hydrogen atom)	121.9
C-C	C[C]=O (acetyl radical) + N#Cc1c[nH][c]n1	106.9
N-H	CC(=O)C1=NC(C#N)=C[N]1 + [H] (hydrogen atom)	105.2
C-H	[CH2]C(=O)c1nc(C#N)c[nH]1 + [H] (hydrogen atom)	95.6
C-C	[CH3] (methyl radical) + N#Cc1c[nH]c([C]=O)n1	91.8

ON1CC1C(F)F

bond	radicals formed	bond dissociation enthalpy (kcal/mol)
C-F	ON1CC1[CH]F + [F] (fluorine atom)	118.0
C-H	ON1[CH]C1C(F)F + [H] (hydrogen atom)	106.7
C-H	ON1C[C]1C(F)F + [H] (hydrogen atom)	106.7
C-H	ON1CC1[C](F)F + [H] (hydrogen atom)	100.7
C-C	ON1[CH]C1 + F[CH]F	99.8
O-H	[O]N1CC1C(F)F + [H] (hydrogen atom)	88.4
N-O	[OH] (hydroxyl radical) + FC(F)C1C[N]1	61.2

FC(F)CS

bond	radicals formed	bond dissociation enthalpy (kcal/mol)
C-F	[F] (fluorine atom) + F[CH]CS	119.9
C-H	F[C](F)CS + [H] (hydrogen atom)	101.3
C-H	FC(F)[CH]S + [H] (hydrogen atom)	95.1
C-C	F[CH]F + [CH2]S	89.0
S-H	FC(F)C[S] + [H] (hydrogen atom)	88.2
C-S	[CH2]C(F)F + [SH] (sulfanyl radical)	76.4

CC1OCNCC1O

bond	radicals formed	bond dissociation enthalpy (kcal/mol)
O-H	CC1OCNCC1[O] + [H] (hydrogen atom)	102.9
C-H	[CH2]C1OCNCC1O + [H] (hydrogen atom)	102.4
N-H	CC1OC[N]CC1O + [H] (hydrogen atom)	98.2
C-O	CC1[CH]CNCO1 + [OH] (hydroxyl radical)	96.9
C-H	CC1OCNC[C]1O + [H] (hydrogen atom)	96.3
C-H	CC1O[CH]NCC1O + [H] (hydrogen atom)	95.4
C-H	C[C]1OCNCC1O + [H] (hydrogen atom)	94.2
C-H	CC1OCN[CH]C1O + [H] (hydrogen atom)	94.1
C-C	[CH3] (methyl radical) + OC1[CH]OCNC1	87.5